**Heats of reaction, calculated (isolated molecules, 298.15 K, ±3 kJ/mol)**

reaction: type; ΔH (kJ/mol); Gibbs energy of reaction (kJ/mol); log10 K
O=C(O)CC1CC=CCC1 + hydrogen, [H][H] → carboxymethylcyclohexane, O=C(O)CC1CCCCC1: hydrogenation of the C=C bond; -118; -80; 14.0
O=C(O)CC1CC=CCC1 + water, O → O=C(O)CC1CCC(O)CC1: addition of water to the C=C bond; -44; 4; -0.7
O=C(O)CC1CCC=CC1C(=O)O + chlorine, ClCl → O=C(O)CC1CC(Cl)C=CC1C(=O)O + hydrogen chloride, Cl: chlorination of a saturated carbon; -126; -124; 21.7
O=C(O)CC1CCC=CC1C(=O)O + methylamine, CN → CNC(=O)CC1CCC=CC1C(=O)O + water, O: condensation of the acid with methylamine; -26; -23; 4.1
O=CC1CC=CCC1 + hydrogen chloride, Cl → O=CC1CCC(Cl)CC1: addition of hydrogen chloride to the C=C bond; -67; -19; 3.3
O=CC1CC=CCC1 + chlorine, ClCl → O=CC1CC=CC(Cl)C1 + hydrogen chloride, Cl: chlorination of a saturated carbon; -130; -128; 22.4
O=[N+]([O-])C1C=CCCC1 + 3 hydrogen, [H][H] → NC1C=CCCC1 + 2 water, O: reduction of the nitro group with hydrogen; -431; -417; 73.0
O=[N+]([O-])C1C=CCCC1 + water, O → O=[N+]([O-])C1CCCC(O)C1: addition of water to the C=C bond; -50; -1; 0.2
O=[N+]([O-])C1CCC=CC1C1CC1 + hydrogen, [H][H] → O=[N+]([O-])C1CCCCC1C1CC1: hydrogenation of the C=C bond; -121; -83; 14.6
O=[N+]([O-])C1CCC=CC1C1CC1 + chlorine, ClCl → O=[N+]([O-])C1CCC=CC1C1CC1Cl + hydrogen chloride, Cl: chlorination of a saturated carbon; -117; -115; 20.1
O=[N+]([O-])c1ccc(C2C=CCCC2)cc1 + chlorine, ClCl → O=[N+]([O-])c1ccc(C2C=CCCC2Cl)cc1 + hydrogen chloride, Cl: chlorination of a saturated carbon; -131; -128; 22.4
O=[N+]([O-])c1ccc(C2C=CCCC2)cc1 + hydrogen bromide, Br → O=[N+]([O-])c1ccc(C2CCCC(Br)C2)cc1: addition of hydrogen bromide to the C=C bond; -75; -27; 4.7